Bond dissociation enthalpies (computed, isolated molecules, 298.15 K, machine-learned potential, ±2 kJ/mol):

COC(=O)c1cncc(C(C)C)c1

bond: radicals formed | bond dissociation enthalpy (kJ/mol)
- C-O: [CH3] + CC(C)c1cncc(C([O])=O)c1 | 370.0
- C-O: C[O] + CC(C)c1cncc([C]=O)c1 | 422.5
- C-C: CO[C]=O + CC(C)c1c[c]cnc1 | 450.5
- C-C: COC(=O)c1c[c]cnc1 + C[CH]C | 427.7
- C-C: C[CH]c1cncc(C(=O)OC)c1 + [CH3] | 322.1
- C-H: [CH2]OC(=O)c1cncc(C(C)C)c1 + [H] | 415.5
- C-H: COC(=O)c1[c]ncc(C(C)C)c1 + [H] | 452.8
- C-H: COC(=O)c1cn[c]c(C(C)C)c1 + [H] | 446.2
- C-H: COC(=O)c1cncc([C](C)C)c1 + [H] | 364.7
- C-H: [CH2]C(C)c1cncc(C(=O)OC)c1 + [H] | 426.2
- C-H: COC(=O)c1[c]c(C(C)C)cnc1 + [H] | 471.8

COC(=O)c1cncc(C=O)c1

- C-O: [CH3] + [O]C(=O)c1cncc(C=O)c1 | 374.4
- C-O: C[O] + O=[C]c1cncc(C=O)c1 | 425.0
- C-C: CO[C]=O + O=Cc1c[c]cnc1 | 448.1
- C-C: COC(=O)c1c[c]cnc1 + [CH]=O | 410.6
- C-H: [CH2]OC(=O)c1cncc(C=O)c1 + [H] | 416.6
- C-H: COC(=O)c1[c]ncc(C=O)c1 + [H] | 455.0
- C-H: COC(=O)c1cn[c]c(C=O)c1 + [H] | 450.3
- C-H: COC(=O)c1cncc([C]=O)c1 + [H] | 381.6
- C-H: COC(=O)c1[c]c(C=O)cnc1 + [H] | 477.7

COC(=O)c1cncc(CO)c1

- C-O: [CH3] + [O]C(=O)c1cncc(CO)c1 | 371.0
- C-O: C[O] + O=[C]c1cncc(CO)c1 | 422.7
- C-C: CO[C]=O + OCc1c[c]cnc1 | 448.5
- C-C: COC(=O)c1c[c]cnc1 + [CH2]O | 416.5
- C-O: [CH2]c1cncc(C(=O)OC)c1 + [OH] | 340.1
- C-H: [CH2]OC(=O)c1cncc(CO)c1 + [H] | 416.1
- C-H: COC(=O)c1[c]ncc(CO)c1 + [H] | 453.1
- C-H: COC(=O)c1cn[c]c(CO)c1 + [H] | 447.8
- C-H: COC(=O)c1cncc([CH]O)c1 + [H] | 347.1
- O-H: COC(=O)c1cncc(C[O])c1 + [H] | 441.6
- C-H: COC(=O)c1[c]c(CO)cnc1 + [H] | 475.8